Calculated bond strengths of Cc1ccc(N(C=O)C(=O)O)cc1 (gas phase, 298.15 K, from a machine-learned potential, ±0.02 eV)

{"bond": "C-C", "radicals_formed": "methyl radical ([CH3]) + O=CN(C(=O)O)c1cc[c]cc1", "bond_dissociation_enthalpy_ev": 4.517}
{"bond": "C-N", "radicals_formed": "Cc1cc[c]cc1 + O=C[N]C(=O)O", "bond_dissociation_enthalpy_ev": 5.008}
{"bond": "C-N", "radicals_formed": "Cc1ccc([N]C(=O)O)cc1 + formyl radical ([CH]=O)", "bond_dissociation_enthalpy_ev": 3.725}
{"bond": "C-N", "radicals_formed": "Cc1ccc([N]C=O)cc1 + O=[C]O", "bond_dissociation_enthalpy_ev": 3.868}
{"bond": "C-O", "radicals_formed": "Cc1ccc(N([C]=O)C=O)cc1 + hydroxyl radical ([OH])", "bond_dissociation_enthalpy_ev": 4.758}
{"bond": "C-H", "radicals_formed": "[CH2]c1ccc(N(C=O)C(=O)O)cc1 + hydrogen atom ([H])", "bond_dissociation_enthalpy_ev": 3.896}
{"bond": "C-H", "radicals_formed": "Cc1[c]cc(N(C=O)C(=O)O)cc1 + hydrogen atom ([H])", "bond_dissociation_enthalpy_ev": 4.907}
{"bond": "C-H", "radicals_formed": "Cc1c[c]c(N(C=O)C(=O)O)cc1 + hydrogen atom ([H])", "bond_dissociation_enthalpy_ev": 4.927}
{"bond": "C-H", "radicals_formed": "Cc1ccc(N([C]=O)C(=O)O)cc1 + hydrogen atom ([H])", "bond_dissociation_enthalpy_ev": 4.260}
{"bond": "O-H", "radicals_formed": "Cc1ccc(N(C=O)C([O])=O)cc1 + hydrogen atom ([H])", "bond_dissociation_enthalpy_ev": 4.824}